Acidities (computed, isolated molecules, 298.15 K, machine-learned potential, ±2 kJ/mol)

**COc1cccc(NCN(C)C)c1**

ion formed	atom	deprotonation enthalpy (kJ/mol)
COc1cccc([N-]CN(C)C)c1	N	1509

**COc1cccc(NCN)c1**

ion formed	atom	deprotonation enthalpy (kJ/mol)
COc1cccc([N-]CN)c1	N	1512
COc1cccc(NC[NH-])c1	N	1599

**COc1cccc(NCNC(C)=O)c1**

ion formed	atom	deprotonation enthalpy (kJ/mol)
COc1cccc(NC[N-]C(C)=O)c1	N	1475
COc1cccc([N-]CNC(C)=O)c1	N	1494
[CH2-]C(=O)NCNc1cccc(OC)c1	C	1546

**COc1cccc(NCOC(C)=O)c1**

ion formed	atom	deprotonation enthalpy (kJ/mol)
COc1cccc([N-]COC(C)=O)c1	N	1493
[CH2-]C(=O)OCNc1cccc(OC)c1	C	1525

**COc1cccc(NCS(C)(=O)=O)c1**

ion formed	atom	deprotonation enthalpy (kJ/mol)
COc1cccc([N-]CS(C)(=O)=O)c1	N	1460
[CH2-]S(=O)(=O)CNc1cccc(OC)c1	C	1508
COc1cccc(N[CH-]S(C)(=O)=O)c1	C	1509

**COc1cccc(NCS)c1**

ion formed	atom	deprotonation enthalpy (kJ/mol)
COc1cccc(NC[S-])c1	S	1442
COc1cccc([N-]CS)c1	N	1490